Conformers (computed, isolated molecules, atoms numbered as in the SMILES, hydrogens last, ±0.1 kcal/mol)

COC(=O)[C@H]1[C@H](NCSC)[C@H](C(F)F)N[C@@H]1C(F)F:

conformer: shape | relative energy (kcal/mol)
1: C1-O2-C3-O4 0°; O2-C3-C5-C6 -70°; C5-C6-N7-C8 74°; C6-N7-C8-S9 72°; N7-C8-S9-C10 60° | 0.00
2: C1-O2-C3-O4 1°; O2-C3-C5-C6 -149°; C5-C6-N7-C8 169°; C6-N7-C8-S9 -56°; N7-C8-S9-C10 -65°; hydrogen bond N7-H···O4 2.28 Å | 0.81
3: C1-O2-C3-O4 -1°; O2-C3-C5-C6 119°; C5-C6-N7-C8 77°; C6-N7-C8-S9 177°; N7-C8-S9-C10 -66° | 1.06
4: C1-O2-C3-O4 -2°; O2-C3-C5-C6 -87°; C5-C6-N7-C8 139°; C6-N7-C8-S9 -64°; N7-C8-S9-C10 -74° | 1.24
5: C1-O2-C3-O4 1°; O2-C3-C5-C6 -119°; C5-C6-N7-C8 164°; C6-N7-C8-S9 -179°; N7-C8-S9-C10 -65°; hydrogen bond N7-H···O4 2.29 Å | 1.40

COC(=O)[C@H]1[C@H](NCSC)[C@@H](C(F)F)N[C@@H]1C(F)F:

1: C1-O2-C3-O4 -1°; O2-C3-C5-C6 100°; C5-C6-N7-C8 67°; C6-N7-C8-S9 179°; N7-C8-S9-C10 -66° | 0.00
2: C1-O2-C3-O4 0°; O2-C3-C5-C6 -141°; C5-C6-N7-C8 171°; C6-N7-C8-S9 94°; N7-C8-S9-C10 64° | 1.89
3: C1-O2-C3-O4 1°; O2-C3-C5-C6 -164°; C5-C6-N7-C8 -48°; C6-N7-C8-S9 -168°; N7-C8-S9-C10 65° | 2.18
4: C1-O2-C3-O4 3°; O2-C3-C5-C6 171°; C5-C6-N7-C8 75°; C6-N7-C8-S9 -92°; N7-C8-S9-C10 158° | 2.22
5: C1-O2-C3-O4 -2°; O2-C3-C5-C6 120°; C5-C6-N7-C8 76°; C6-N7-C8-S9 75°; N7-C8-S9-C10 66° | 2.47

CC(=O)[C@H](CC=O)COc1ccccc1:

1: C1-C2-C4-C5 -135°; C2-C4-C5-C6 64°; C4-C5-C6-O7 -1°; C2-C4-C8-O9 -62°; C4-C8-O9-C10 177° | 0.00
2: C1-C2-C4-C5 177°; C2-C4-C5-C6 70°; C4-C5-C6-O7 21°; C2-C4-C8-O9 57°; C4-C8-O9-C10 -178° | 0.88
3: C1-C2-C4-C5 141°; C2-C4-C5-C6 -60°; C4-C5-C6-O7 4°; C2-C4-C8-O9 -174°; C4-C8-O9-C10 179° | 1.76
4: C1-C2-C4-C5 -40°; C2-C4-C5-C6 -58°; C4-C5-C6-O7 12°; C2-C4-C8-O9 -177°; C4-C8-O9-C10 -179° | 2.19
5: C1-C2-C4-C5 174°; C2-C4-C5-C6 -70°; C4-C5-C6-O7 -126°; C2-C4-C8-O9 54°; C4-C8-O9-C10 178° | 2.51